# Geometry, computed (gas phase, Å, at the energy minimum)

30
C9H12N6O3
H -1.6132 -1.6091 -3.4605
C -0.2932 0.6897 1.4035
N -1.2346 1.1862 -0.7979
H 0.5722 -0.5506 -4.0963
N 3.0411 2.8630 -0.3626
C -0.7389 -1.7072 -2.8192
H 0.5844 -2.2843 -4.4317
N -0.6401 0.3405 0.0222
C -0.8369 -0.6818 -1.7483
H 0.8767 2.7317 -0.4888
C 0.5383 -1.5386 -3.6406
H -2.8492 -0.9456 4.0806
H -0.7658 -2.6932 -2.3588
H 4.9264 2.2416 0.4048
H -0.6927 1.6961 1.5295
C 1.7765 2.3719 -0.0258
N -1.3685 0.5514 -1.9335
C 3.8543 2.1893 0.3652
C -3.0973 -1.0481 3.0283
N -0.3689 -0.8396 -0.5150
C 1.9362 1.4171 0.9221
H -2.8910 -2.0636 2.7033
O -0.4470 -1.1073 3.0041
O 3.2601 1.2796 1.1906
H 1.4176 -1.6523 -3.0086
O -2.3246 -0.1201 2.2488
H 1.4291 -0.2820 1.9215
C -1.0115 -0.2922 2.3282
N 1.0922 0.6416 1.6894
H -4.1313 -0.7842 2.8455
SMILES: CCc1nnn([C@H](Nc2cnco2)C(=O)OC)n1